## Proton affinities, computed (gas phase, 298.15 K, ±0.4 kcal/mol)

### CCOC(=O)NCN

| ion formed | atom | proton affinity (kcal/mol) |
| --- | --- | --- |
| CCOC(=O)NC[NH3+] | N | 221.4 |
| CCOC(=[OH+])NCN | O | 218.5 |

### OCCC(O)=S

| ion formed | atom | proton affinity (kcal/mol) |
| --- | --- | --- |
| OCCC(O)=[SH+] | S | 206.7 |
| OC(=S)CC[OH2+] | O | 197.4 |

### CC(C)C(C=O)CS

| ion formed | atom | proton affinity (kcal/mol) |
| --- | --- | --- |
| CC(C)C(C=[OH+])CS | O | 197.1 |
| CC(C)C(C=O)C[SH2+] | S | 195.0 |

### c1cnc2c(n1)CCS2

| ion formed | atom | proton affinity (kcal/mol) |
| --- | --- | --- |
| c1c[nH+]c2c(n1)CCS2 | N | 216.9 |
| c1c[nH+]c2c(n1)SCC2 | N | 214.4 |
| c1cnc2c(n1)CC[SH+]2 | S | 191.9 |

### O=[N+]([O-])OCS

| ion formed | atom | proton affinity (kcal/mol) |
| --- | --- | --- |
| O=[N+]([O-])OC[SH2+] | S | 175.3 |

### COCC1NC1Cl

| ion formed | atom | proton affinity (kcal/mol) |
| --- | --- | --- |
| COCC1[NH2+]C1Cl | N | 217.9 |